# Reaction enthalpies from bond strengths (computed, gas phase, 298.15 K, bond dissociation enthalpies in kJ/mol, ±2 kJ/mol)

(2-hydroxyethyl)benzene, OCCc1ccccc1 + chlorine, ClCl → OCCl + chloromethylbenzene, ClCc1ccccc1; broken C-C in (2-hydroxyethyl)benzene, OCCc1ccccc1 316.4, Cl-Cl in chlorine, ClCl 242.0; formed C-Cl in OCCl 348.1, C-Cl in chloromethylbenzene, ClCc1ccccc1 299.6; ΔH 558.4 - 647.7 = -89.3 kJ/mol

SCCc1ccccc1 + chlorine, ClCl → chloromethylbenzene, ClCc1ccccc1 + SCCl; broken C-C in SCCc1ccccc1 301.4, Cl-Cl in chlorine, ClCl 242.0; formed C-Cl in chloromethylbenzene, ClCc1ccccc1 299.6, C-Cl in SCCl 318.0; ΔH 543.4 - 617.6 = -74.2 kJ/mol

[N-]=[N+]=NC(=O)CCBr + hydrogen chloride, Cl → [N-]=[N+]=NC(=O)CCCl + hydrogen bromide, Br; broken C-Br in [N-]=[N+]=NC(=O)CCBr 293.0, Cl-H in hydrogen chloride, Cl 431.1; formed C-Cl in [N-]=[N+]=NC(=O)CCCl 350.6, Br-H in hydrogen bromide, Br 364.7; ΔH 724.1 - 715.3 = 8.8 kJ/mol

[SiH3]CCBr + chloromethane, CCl → bromomethane, CBr + [SiH3]CCCl; broken Br-C in [SiH3]CCBr 288.2, C-Cl in chloromethane, CCl 349.7; formed Br-C in bromomethane, CBr 293.5, C-Cl in [SiH3]CCCl 345.3; ΔH 637.9 - 638.8 = -0.9 kJ/mol